**Calculated bond strengths (gas phase, 298.15 K, ±0.03 eV)**

CC(C)c1ccc2ccc(N(C)C)nc2c1

bond: radicals formed; bond dissociation enthalpy (eV)
C-C: methyl radical ([CH3]) + C[CH]c1ccc2ccc(N(C)C)nc2c1; 3.287
C-C: isopropyl radical (C[CH]C) + CN(C)c1ccc2cc[c]cc2n1; 4.372
C-N: CC(C)c1ccc2cc[c]nc2c1 + C[N]C; 4.146
C-N: C[N]c1ccc2ccc(C(C)C)cc2n1 + methyl radical ([CH3]); 3.211
C-H: [CH2]C(C)c1ccc2ccc(N(C)C)nc2c1 + hydrogen atom ([H]); 4.403
C-H: C[C](C)c1ccc2ccc(N(C)C)nc2c1 + hydrogen atom ([H]); 3.744
C-H: CC(C)c1[c]cc2ccc(N(C)C)nc2c1 + hydrogen atom ([H]); 4.874
C-H: CC(C)c1c[c]c2ccc(N(C)C)nc2c1 + hydrogen atom ([H]); 4.869
C-H: CC(C)c1ccc2[c]cc(N(C)C)nc2c1 + hydrogen atom ([H]); 4.862
C-H: CC(C)c1ccc2c[c]c(N(C)C)nc2c1 + hydrogen atom ([H]); 4.793
C-H: [CH2]N(C)c1ccc2ccc(C(C)C)cc2n1 + hydrogen atom ([H]); 3.928
C-H: CC(C)c1[c]c2nc(N(C)C)ccc2cc1 + hydrogen atom ([H]); 4.958

CC(=O)NCNC(=O)NCCc1ccccc1

C-C: methyl radical ([CH3]) + O=[C]NCNC(=O)NCCc1ccccc1; 3.875
C-N: acetyl radical (C[C]=O) + [NH]CNC(=O)NCCc1ccccc1; 4.356
C-N: CC([NH])=O + [CH2]NC(=O)NCCc1ccccc1; 4.115
C-N: [CH2]NC(C)=O + [NH]C(=O)NCCc1ccccc1; 3.906
C-N: CC(=O)NC[NH] + O=[C]NCCc1ccccc1; 4.265
C-N: CC(=O)NCN[C]=O + [NH]CCc1ccccc1; 4.238
C-N: CC(=O)NCNC([NH])=O + [CH2]Cc1ccccc1; 4.097
C-C: [CH2]NC(=O)NCNC(C)=O + benzyl radical ([CH2]c1ccccc1); 3.183
C-C: [CH2]CNC(=O)NCNC(C)=O + phenyl radical ([c]1ccccc1); 4.551
C-H: [CH2]C(=O)NCNC(=O)NCCc1ccccc1 + hydrogen atom ([H]); 4.262
N-H: CC(=O)[N]CNC(=O)NCCc1ccccc1 + hydrogen atom ([H]); 4.738
C-H: CC(=O)N[CH]NC(=O)NCCc1ccccc1 + hydrogen atom ([H]); 4.107
N-H: CC(=O)NC[N]C(=O)NCCc1ccccc1 + hydrogen atom ([H]); 4.592
N-H: CC(=O)NCNC(=O)[N]CCc1ccccc1 + hydrogen atom ([H]); 4.553
C-H: CC(=O)NCNC(=O)N[CH]Cc1ccccc1 + hydrogen atom ([H]); 4.132
C-H: CC(=O)NCNC(=O)NC[CH]c1ccccc1 + hydrogen atom ([H]); 3.907
C-H: CC(=O)NCNC(=O)NCCc1[c]cccc1 + hydrogen atom ([H]); 4.883
C-H: CC(=O)NCNC(=O)NCCc1c[c]ccc1 + hydrogen atom ([H]); 4.881
C-H: CC(=O)NCNC(=O)NCCc1cc[c]cc1 + hydrogen atom ([H]); 4.887

COC(=O)c1cccc(CO)n1

C-O: methyl radical ([CH3]) + [O]C(=O)c1cccc(CO)n1; 3.829
C-O: methoxy radical (C[O]) + O=[C]c1cccc(CO)n1; 4.385
C-C: CO[C]=O + OCc1ccc[c]n1; 4.404
C-C: COC(=O)c1ccc[c]n1 + [CH2]O; 4.259
C-O: [CH2]c1cccc(C(=O)OC)n1 + hydroxyl radical ([OH]); 3.694
C-H: [CH2]OC(=O)c1cccc(CO)n1 + hydrogen atom ([H]); 4.305
C-H: COC(=O)c1[c]ccc(CO)n1 + hydrogen atom ([H]); 5.014
C-H: COC(=O)c1c[c]cc(CO)n1 + hydrogen atom ([H]); 4.885
C-H: COC(=O)c1cc[c]c(CO)n1 + hydrogen atom ([H]); 4.924
C-H: COC(=O)c1cccc([CH]O)n1 + hydrogen atom ([H]); 3.456
O-H: COC(=O)c1cccc(C[O])n1 + hydrogen atom ([H]); 4.626

C=Cc1cccc(C(=O)OCF)c1

C-C: vinyl radical ([CH]=C) + O=C(OCF)c1c[c]ccc1; 5.041
C-C: C=Cc1c[c]ccc1 + O=[C]OCF; 4.670
C-O: C=Cc1cccc([C]=O)c1 + [O]CF; 4.113
C-O: C=Cc1cccc(C([O])=O)c1 + [CH2]F; 4.062
C-F: [CH2]OC(=O)c1cccc(C=C)c1 + fluorine atom ([F]); 4.968
C-H: [CH]=Cc1cccc(C(=O)OCF)c1 + hydrogen atom ([H]); 4.824
C-H: C=[C]c1cccc(C(=O)OCF)c1 + hydrogen atom ([H]); 4.494
C-H: C=Cc1[c]ccc(C(=O)OCF)c1 + hydrogen atom ([H]); 4.871
C-H: C=Cc1c[c]cc(C(=O)OCF)c1 + hydrogen atom ([H]); 4.902
C-H: C=Cc1cc[c]c(C(=O)OCF)c1 + hydrogen atom ([H]); 4.950
C-H: C=Cc1cccc(C(=O)O[CH]F)c1 + hydrogen atom ([H]); 4.389
C-H: C=Cc1[c]c(C(=O)OCF)ccc1 + hydrogen atom ([H]); 4.910

COCC(CO)Cc1ccc(Cl)cc1

C-O: methyl radical ([CH3]) + [O]CC(CO)Cc1ccc(Cl)cc1; 3.645
C-O: methoxy radical (C[O]) + [CH2]C(CO)Cc1ccc(Cl)cc1; 3.774
C-C: [CH2]OC + OC[CH]Cc1ccc(Cl)cc1; 3.774
C-C: COC[CH]Cc1ccc(Cl)cc1 + [CH2]O; 3.776
C-O: [CH2]C(COC)Cc1ccc(Cl)cc1 + hydroxyl radical ([OH]); 4.113
C-C: COC[CH]CO + [CH2]c1ccc(Cl)cc1; 3.367
C-C: [CH2]C(CO)COC + Clc1cc[c]cc1; 4.477
C-Cl: COCC(CO)Cc1cc[c]cc1 + chlorine atom ([Cl]); 4.212
C-H: [CH2]OCC(CO)Cc1ccc(Cl)cc1 + hydrogen atom ([H]); 4.152
C-H: CO[CH]C(CO)Cc1ccc(Cl)cc1 + hydrogen atom ([H]); 4.130
C-H: COC[C](CO)Cc1ccc(Cl)cc1 + hydrogen atom ([H]); 4.264
C-H: COCC([CH]O)Cc1ccc(Cl)cc1 + hydrogen atom ([H]); 4.038
O-H: COCC(C[O])Cc1ccc(Cl)cc1 + hydrogen atom ([H]); 4.534
C-H: COCC([CH]c1ccc(Cl)cc1)CO + hydrogen atom ([H]); 3.787
C-H: COCC(CO)Cc1[c]cc(Cl)cc1 + hydrogen atom ([H]); 4.820
C-H: COCC(CO)Cc1c[c]c(Cl)cc1 + hydrogen atom ([H]); 4.942

CN(C)C1CCC(=O)C(c2ccccc2)C1

C-N: methyl radical ([CH3]) + C[N]C1CCC(=O)C(c2ccccc2)C1; 3.370
C-N: C[N]C + O=C1CC[CH]CC1c1ccccc1; 3.408
C-C: CN(C)C1C[CH]C(=O)CC1 + phenyl radical ([c]1ccccc1); 4.074
C-H: [CH2]N(C)C1CCC(=O)C(c2ccccc2)C1 + hydrogen atom ([H]); 4.020
C-H: CN(C)[C]1CCC(=O)C(c2ccccc2)C1 + hydrogen atom ([H]); 4.014
C-H: CN(C)C1[CH]CC(=O)C(c2ccccc2)C1 + hydrogen atom ([H]); 4.263
C-H: CN(C)C1C[CH]C(=O)C(c2ccccc2)C1 + hydrogen atom ([H]); 4.019
C-H: CN(C)C1CCC(=O)[C](c2ccccc2)C1 + hydrogen atom ([H]); 3.658
C-H: CN(C)C1CCC(=O)C(c2[c]cccc2)C1 + hydrogen atom ([H]); 4.877
C-H: CN(C)C1CCC(=O)C(c2c[c]ccc2)C1 + hydrogen atom ([H]); 4.878
C-H: CN(C)C1CCC(=O)C(c2cc[c]cc2)C1 + hydrogen atom ([H]); 4.891
C-H: CN(C)C1[CH]C(c2ccccc2)C(=O)CC1 + hydrogen atom ([H]); 4.262